Computed isomers (gas phase, 298.15 K)

C5H7BrO2S (±0.4 kcal/mol):

isomer: relative enthalpy (kcal/mol)
- CS(=O)(=O)CC#CCBr: 0.0
- CS(=O)(=O)[C@@H]1[C@@H]2[C@H](Br)[C@@H]21: 18.0
- C#C[C@@H](Br)CS(C)(=O)=O: 2.2

C14H26FNO (±0.3 kcal/mol):

- CC(C)[C@@H]1C[C@H]2CCN[C@H](F)[C@]2(O)[C@H]1C(C)C: 4.4
- CC(C)[C@@H]1C[C@@H]2CCN[C@@H](F)[C@@]2(O)[C@H]1C(C)C: 2.2
- CC(C)[C@@H]1C[C@@H]2CCN[C@H](F)[C@]2(O)[C@H]1C(C)C: 0.0
- CC(C)[C@@H]1C[C@H]2CCN[C@@H](F)[C@]2(O)[C@H]1C(C)C: 4.6

C9H16 (±0.19 kcal/mol):

- CC[C@@H]1C[C@@H]1C1CCC1: 1.2
- CC[C@@H]1C[C@H]1C1CCC1: 0.0

C9H11N (±0.5 kcal/mol):

- Nc1cccc(C2CC2)c1: 3.3
- C#CCC/C(C#CC)=N/C: 75.5
- Cc1ccncc1C1CC1: 7.8
- CC(C)=Cc1ccncc1: 0.0
- C=CC[C@@H]1C=C(CC#N)C1: 40.8
- C=NCCc1ccccc1: 3.9
- N#CC=C(C1CC1)C1CC1: 44.0
- C=Cc1cccc(CN)c1: 1.3

C11H16O (±0.2 kcal/mol):

- C=C[C@@H](O/C=C/C#CC)C(C)C: 0.2
- C=C[C@@H](O/C=C\C#CC)C(C)C: 0.0

C6H13BO2 (±0.4 kcal/mol):

- COC(=O)BCC(C)C: 83.4
- C[C@@H]1CC[C@H](B(O)O)C1: 0.0
- C=C(C)CCCB(O)O: 10.7

C10H20N2 (±0.2 kcal/mol):

- CN(C)[C@@H]1CC[C@H]2CCN[C@H]2C1: 0.0
- CN(C)[C@@H]1CC[C@@H]2CCN[C@@H]2C1: 1.0
- CN(C)[C@@H]1CC[C@H]2CCN[C@@H]2C1: 0.8
- CN(C)[C@@H]1CC[C@@H]2CCN[C@H]2C1: 1.3

C8H16N2O3 (±0.2 kcal/mol):

- CCO[C@@H]1CCN(C(=O)OC)[C@H]1N: 0.5
- CCO[C@@H]1CCN(C(=O)OC)[C@@H]1N: 0.0